Isomers (calculated, gas phase, 298.15 K)

C6H10F4O (±0.5 kcal/mol)

isomer,ΔH relative to the lowest isomer listed (kcal/mol)
OCCC[C@@H](F)CC(F)(F)F,1.4
CC(C)[C@@H](F)COC(F)(F)F,0.0

C7H10F5P (±0.2 kcal/mol)

isomer,ΔH relative to the lowest isomer listed (kcal/mol)
CP(C)[C@@]1(C(F)(F)F)C[C@@H]1C(F)F,1.9
CP(C)[C@@]1(C(F)(F)F)C[C@H]1C(F)F,0.0

C15H19N3O2S (±0.3 kcal/mol)

isomer,ΔH relative to the lowest isomer listed (kcal/mol)
CO[C@@H]1C[C@@H]2S[C@H](O)CC[C@@]2(Cc2ncc(C#N)cn2)C1,2.6
CO[C@@H]1C[C@@H]2S[C@H](O)CC[C@]2(Cc2ncc(C#N)cn2)C1,2.0
CO[C@@H]1C[C@@H]2S[C@@H](O)CC[C@]2(Cc2ncc(C#N)cn2)C1,1.7
CO[C@@H]1C[C@@H]2S[C@@H](O)CC[C@@]2(Cc2ncc(C#N)cn2)C1,0.0

C15H21FN4O4 (±0.3 kcal/mol)

isomer,ΔH relative to the lowest isomer listed (kcal/mol)
CC(=O)c1c(CO)c(CN)cc(NC/C=N/O)c1NC(=O)[C@@H](C)F,1.0
CC(=O)c1c(CO)c(CN)cc(NC/C=N\O)c1NC(=O)[C@@H](C)F,0.0

C9H18O2Si (±0.2 kcal/mol)

isomer,ΔH relative to the lowest isomer listed (kcal/mol)
CC/C(O)=C\C(=O)C[Si](C)(C)C,10.5
CC/C(O)=C/C(=O)C[Si](C)(C)C,0.0

C9H18FNOS (±0.2 kcal/mol)

isomer,ΔH relative to the lowest isomer listed (kcal/mol)
N[C@@H]1CCCCO[C@H]1[C@H](CF)CS,1.2
N[C@@H]1CCCCO[C@H]1[C@@H](CF)CS,0.8
N[C@@H]1CCCCO[C@@H]1[C@@H](CF)CS,0.7
N[C@@H]1CCCCO[C@@H]1[C@H](CF)CS,0.0

C10H14O4 (±0.2 kcal/mol)

isomer,ΔH relative to the lowest isomer listed (kcal/mol)
C=C(CO/C=C\C(=O)OC)CC(C)=O,2.1
C=C(CO/C=C/C(=O)OC)CC(C)=O,0.0

C15H19BrN2O3S (±0.3 kcal/mol)

isomer,ΔH relative to the lowest isomer listed (kcal/mol)
C=Cc1cc2c(cn1)[C@@](Br)(S(C)(=O)=O)[C@@]2(C(N)=O)C(C)(C)C,5.9
C=Cc1cc2c(cn1)[C@@](Br)(S(C)(=O)=O)[C@]2(C(N)=O)C(C)(C)C,0.0